Calculated conformers (gas phase, atoms numbered as in the SMILES, hydrogens last, ±0.4 kJ/mol)

OO/C=C/Cc1ccccc1:

conformer: shape | energy above the lowest (kJ/mol)
- 1: H12-O1-O2-C3 112°; O1-O2-C3-C4 -1°; C3-C4-C5-C6 1°; C4-C5-C6-C7 88° | 0.00
- 2: H12-O1-O2-C3 -111°; O1-O2-C3-C4 2°; C3-C4-C5-C6 -118°; C4-C5-C6-C7 57° | 0.47
- 3: H12-O1-O2-C3 -116°; O1-O2-C3-C4 2°; C3-C4-C5-C6 117°; C4-C5-C6-C7 133° | 0.67
- 4: H12-O1-O2-C3 97°; O1-O2-C3-C4 -148°; C3-C4-C5-C6 -5°; C4-C5-C6-C7 90° | 3.90

OO/C=C\Cc1ccccc1:

- 1: H12-O1-O2-C3 99°; O1-O2-C3-C4 -148°; C3-C4-C5-C6 -102°; C4-C5-C6-C7 70° | 0.00
- 2: H12-O1-O2-C3 99°; O1-O2-C3-C4 -151°; C3-C4-C5-C6 130°; C4-C5-C6-C7 111° | 1.22
- 3: H12-O1-O2-C3 99°; O1-O2-C3-C4 -151°; C3-C4-C5-C6 133°; C4-C5-C6-C7 95° | 1.64
- 4: H12-O1-O2-C3 -94°; O1-O2-C3-C4 125°; C3-C4-C5-C6 -63°; C4-C5-C6-C7 -74° | 1.74

S/C=C\C1CC1:

- 1: H7-S1-C2-C3 -5°; C2-C3-C4-C5 147° | 0.00
- 2: H7-S1-C2-C3 178°; C2-C3-C4-C5 150° | 2.10
- 3: H7-S1-C2-C3 -180°; C2-C3-C4-C5 36° | 8.78
- 4: H7-S1-C2-C3 1°; C2-C3-C4-C5 36° | 14.43

S/C=C/c1ccc(Cl)cc1:

- 1: H11-S1-C2-C3 0°; C2-C3-C4-C5 -170° | 0.00
- 2: H11-S1-C2-C3 153°; C2-C3-C4-C5 163° | 0.46

S/C=C\c1ccc(Cl)cc1:

- 1: H11-S1-C2-C3 170°; C2-C3-C4-C5 26° | 0.00
- 2: H11-S1-C2-C3 9°; C2-C3-C4-C5 45° | 1.58

S/C=C/c1ccccc1:

- 1: H10-S1-C2-C3 -1°; C2-C3-C4-C5 -9° | 0.00
- 2: H10-S1-C2-C3 -153°; C2-C3-C4-C5 17° | 0.46